# Computed geometry (isolated molecules, Å, at the energy minimum)

## CCO[C@H]1CC[C@H](C#N)[C@@]1(CN)NC(=O)Nc1n[nH]nc1N, C12H20N8O2

42
C12H20N8O2
O 0.431 -0.839 2.215
H 2.247 2.010 0.021
N 0.153 -4.969 3.226
C -0.050 -1.124 1.128
C -0.386 -3.466 1.691
C 1.840 1.002 0.157
C -0.563 1.791 -3.366
H -2.074 3.142 1.373
C 0.571 -3.842 2.657
H -1.975 3.242 -0.997
N -0.392 -2.407 0.783
H 3.269 -0.126 -0.765
N -0.988 -5.234 2.594
C -0.251 1.934 1.345
H -2.334 1.404 1.282
C -0.372 0.873 -4.548
H -0.379 -0.568 -0.784
N 1.048 4.198 1.603
H -0.658 1.381 -5.467
H 0.669 0.568 -4.630
H -1.607 2.106 -3.285
H -0.987 -0.018 -4.440
H 0.343 2.786 -1.159
N -1.365 -4.363 1.675
C 0.492 3.189 1.501
N 1.781 -3.245 2.955
N -0.335 -0.198 0.154
H -2.389 1.530 -1.028
H 0.052 2.693 -3.465
H -0.960 -2.549 -0.034
H -0.174 1.373 2.272
N 2.276 0.038 -0.846
O -0.177 1.090 -2.193
H 2.164 0.644 1.133
H 2.092 0.384 -1.778
C 0.313 1.108 0.169
H -1.523 -6.057 2.792
C -1.710 2.220 0.928
H 2.178 -3.608 3.807
C -1.696 2.262 -0.614
H 1.694 -2.238 2.965
C -0.264 1.882 -1.027

Rotational constants (GHz): 0.453, 0.159, 0.140

## CCO[C@H]1CC[C@@H](C#N)[C@@]1(CN)NC(=O)Nc1n[nH]nc1N, C12H20N8O2

42
C12H20N8O2
H 2.572 -0.175 0.555
C -2.859 -1.506 -1.614
H 1.020 0.587 4.682
H 2.710 2.142 1.410
H 2.811 2.323 -0.338
C -0.111 1.772 1.293
C -1.437 1.699 0.696
H 1.315 -1.004 2.785
H -3.036 -2.158 1.242
H 2.964 0.808 -2.027
N -1.526 -2.870 -2.463
H 2.833 -0.901 -1.583
O -1.611 -0.845 2.665
H -3.653 0.146 -0.805
H 0.879 3.703 0.961
H 0.453 2.837 -0.514
N -1.258 -3.003 -1.183
H -0.392 0.186 3.941
C 1.216 0.084 2.723
N -2.164 -1.967 0.778
C 0.824 2.719 0.502
H 1.028 0.563 -3.577
C 1.767 0.532 0.329
H -0.152 -0.905 -0.128
N 0.487 0.679 3.830
H 0.872 -1.135 -3.123
C 2.266 -0.030 -1.926
H 2.309 -0.582 -3.998
C 1.577 -0.313 -3.238
N -2.479 1.623 0.201
C 2.168 1.994 0.476
N -2.481 -1.995 -2.791
N -0.211 -0.736 0.865
H 2.224 0.503 2.739
C -1.337 -1.142 1.512
C -2.098 -2.141 -0.606
C 0.601 0.367 1.326
N -3.883 -0.597 -1.455
H -1.061 -3.422 -3.159
O 1.264 0.279 -0.971
H -0.226 2.098 2.327
H -4.184 -0.217 -2.338

Rotational constants (GHz): 0.389, 0.256, 0.203

## CS[C@H]1CCC[C@@H]([N+](=O)[O-])C1, C7H13NO2S

24
C7H13NO2S
H 3.644 -1.481 2.142
H 3.213 -1.047 0.485
H 0.075 -1.449 0.789
N -0.089 0.742 -2.692
C 2.823 -1.408 1.433
S 1.627 -0.266 2.145
C -0.496 0.141 -1.378
C 0.681 0.232 -0.416
H -2.408 -0.789 0.370
H 2.381 -2.394 1.305
H -1.216 -0.169 2.441
C -0.939 0.304 1.499
H -0.723 -0.896 -1.619
H -2.544 0.778 -1.544
H 0.941 1.281 -0.268
H -2.962 0.781 0.919
C -1.719 0.857 -0.835
H -0.691 1.346 1.719
O 0.140 1.942 -2.714
O 0.002 -0.008 -3.653
H -1.478 1.914 -0.720
C 0.295 -0.386 0.925
H 1.546 -0.275 -0.844
C -2.101 0.251 0.511

Rotational constants (GHz): 1.486, 0.577, 0.463

## O=C(Cc1c[nH]c2nncnc12)[C@]12CCC[C@H]1[C@@H]1CCCC[C@@H]1N2, C18H23N5O

47
C18H23N5O
C -1.160 -0.329 -2.649
H 1.668 1.547 -3.474
H -0.548 1.778 1.508
O -2.213 -0.196 0.761
H 0.535 0.940 -4.663
C -1.767 1.976 -3.475
C -0.261 -0.760 -0.506
H -1.485 -0.838 -3.560
C 0.619 -1.875 0.114
H -3.095 0.595 -2.444
H 0.842 -0.832 -3.138
N -1.402 -0.304 4.988
C -1.015 -0.077 0.620
H 0.853 0.716 1.402
C -2.047 0.900 -2.432
H 0.643 1.215 -0.939
C -1.596 0.265 3.748
H 2.553 0.054 -0.071
H -0.100 3.212 -4.100
H 2.825 -0.183 -1.796
N 1.787 -1.568 5.909
H 2.718 -2.381 -0.264
C -0.431 0.269 3.021
C -0.212 0.745 1.624
H -2.079 -1.415 -1.147
H 3.413 -1.507 4.680
H 1.681 -2.381 -1.692
C 0.319 0.039 -2.735
N 1.828 -0.636 3.682
H -1.860 1.320 -1.440
N -1.152 -1.286 -1.539
C 1.882 -1.877 -0.745
H 0.890 -1.633 1.146
C 2.133 -0.388 -0.978
C 0.628 1.245 -3.617
C 2.369 -1.239 4.745
C -0.312 2.422 -3.378
C -0.097 -0.693 5.078
N 0.495 -1.287 6.092
C 0.541 -0.350 3.859
H -1.961 1.581 -4.478
H -2.438 2.824 -3.332
H -2.568 0.620 3.455
H -2.097 -0.438 5.697
C 0.736 0.176 -1.261
H 0.076 -2.817 0.112
H -0.139 2.850 -2.386

Rotational constants (GHz): 0.566, 0.134, 0.121

## O=C(Cc1c[nH]c2nncnc12)[C@]12CCC[C@@H]1[C@H]1CCCC[C@@H]1N2, C18H23N5O

47
C18H23N5O
C -0.171 3.168 2.764
C -0.530 -0.544 2.379
C -1.961 -1.142 -2.857
H 3.097 2.737 4.272
C -0.691 0.942 -3.632
H 0.485 -0.817 2.646
C 2.183 -1.797 1.195
H 2.875 -0.106 -0.035
C 0.950 -2.727 0.941
N 1.522 1.659 3.480
N 1.667 4.062 3.672
H 1.091 1.416 -2.492
H 1.215 -0.075 -3.420
C 0.050 -0.276 -1.625
C -0.690 -1.527 -2.134
C 2.119 2.807 3.819
C -0.021 -1.876 0.103
C 0.979 -0.980 -0.662
C -1.677 1.742 1.963
C 0.325 1.851 2.932
C 1.948 -0.487 0.389
N -1.398 3.075 2.172
H -2.456 0.111 -4.554
H -1.291 1.631 -3.030
H -2.625 -0.607 -2.172
C -0.650 0.949 2.415
H -2.597 1.439 1.495
C -1.564 -0.250 -4.041
H 3.087 -2.288 0.836
H -1.771 -2.518 -0.702
H -1.013 -0.860 -4.762
O -2.137 -0.935 0.720
C -0.971 -1.092 1.029
H -2.494 -2.025 -3.215
H -0.029 -1.996 -2.873
C 0.538 0.531 -2.810
H -0.656 0.345 -1.060
H 1.547 -1.702 -1.266
N -0.800 -2.466 -0.983
H -1.980 3.852 1.921
H 1.527 0.302 1.012
H -0.384 1.491 -4.524
H 1.227 -3.590 0.339
H -1.197 -0.995 3.116
H 0.516 -3.099 1.869
N 0.470 4.261 3.118
H 2.339 -1.595 2.253

Rotational constants (GHz): 0.410, 0.166, 0.149

## N#Cc1cccc2ccc(C3CC3)cc12, C14H11N

26
C14H11N
C -3.005 -1.602 0.596
C -2.122 -2.724 -1.371
H 2.795 1.731 1.856
C -0.839 -0.910 -0.358
C -1.984 -1.759 -0.397
C -1.126 -2.887 -2.351
C -0.669 0.087 0.630
C 1.437 0.709 -0.351
H 2.060 -0.378 -2.074
C 0.590 1.925 1.698
N -3.820 -1.459 1.408
C 1.947 2.260 2.266
C 1.296 -0.248 -1.318
H -3.000 -3.353 -1.374
H 0.823 4.129 1.850
C 0.445 0.893 0.648
C -0.013 -2.085 -2.339
H 2.005 2.463 3.324
H 0.757 -2.206 -3.090
C 0.155 -1.087 -1.351
H 2.320 1.335 -0.351
H -1.436 0.213 1.384
C 1.245 3.249 1.391
H -0.234 1.960 2.396
H 1.618 3.392 0.387
H -1.245 -3.647 -3.109

Rotational constants (GHz): 1.101, 0.420, 0.311